Conformers, calculated (isolated molecules, atoms numbered as in the SMILES, hydrogens last, from a machine-learned potential, ±0.4 kJ/mol)

NC/N=C/CC(F)(F)F:

conformer: shape | relative energy (kJ/mol)
1: H10-N1-C2-N3 -57°; N1-C2-N3-C4 -124°; N3-C4-C5-C6 -126°; C4-C5-C6-F7 -60° | 0.00
2: H10-N1-C2-N3 60°; N1-C2-N3-C4 -126°; N3-C4-C5-C6 -2°; C4-C5-C6-F7 -61° | 8.85
3: H10-N1-C2-N3 58°; N1-C2-N3-C4 124°; N3-C4-C5-C6 128°; C4-C5-C6-F7 180° | 11.07

NC/N=C\CC=O:

1: H8-N1-C2-N3 -53°; N1-C2-N3-C4 -115°; N3-C4-C5-C6 72°; C4-C5-C6-O7 -12° | 0.00
2: H8-N1-C2-N3 -59°; N1-C2-N3-C4 177°; N3-C4-C5-C6 177°; C4-C5-C6-O7 0° | 1.22
3: H8-N1-C2-N3 61°; N1-C2-N3-C4 -175°; N3-C4-C5-C6 89°; C4-C5-C6-O7 -114° | 3.98
4: H8-N1-C2-N3 58°; N1-C2-N3-C4 -178°; N3-C4-C5-C6 -97°; C4-C5-C6-O7 -112° | 4.37
5: H8-N1-C2-N3 59°; N1-C2-N3-C4 70°; N3-C4-C5-C6 -104°; C4-C5-C6-O7 -106° | 6.12

NC/N=C\CCl:

1: H7-N1-C2-N3 -62°; N1-C2-N3-C4 158°; N3-C4-C5-Cl6 -128° | 0.00
2: H7-N1-C2-N3 62°; N1-C2-N3-C4 -161°; N3-C4-C5-Cl6 121° | 0.08
3: H7-N1-C2-N3 52°; N1-C2-N3-C4 116°; N3-C4-C5-Cl6 -79° | 1.26
4: H7-N1-C2-N3 -179°; N1-C2-N3-C4 -63°; N3-C4-C5-Cl6 -144° | 3.58
5: H7-N1-C2-N3 174°; N1-C2-N3-C4 78°; N3-C4-C5-Cl6 -168° | 6.68

NC/N=C/C[N+](=O)[O-]:

1: H9-N1-C2-N3 -62°; N1-C2-N3-C4 124°; N3-C4-C5-N6 129°; C4-C5-N6-O7 -124° | 0.00
2: H9-N1-C2-N3 -180°; N1-C2-N3-C4 -120°; N3-C4-C5-N6 128°; C4-C5-N6-O7 -128° | 9.62
3: H9-N1-C2-N3 61°; N1-C2-N3-C4 124°; N3-C4-C5-N6 132°; C4-C5-N6-O7 -129° | 10.59